**Torsional profiles, calculated (gas phase, the rest relaxed at each angle, atoms numbered as in the SMILES, hydrogens last, machine-learned potential, ±0.4 kJ/mol)**

P/C=C/CCl

C2-C3-C4-Cl5 angle (degrees): torsional energy (kJ/mol)
0: 2
15: 3
30: 6
45: 9
60: 10
75: 8
90: 4
105: 1
120: 0
135: 1
150: 5
165: 9
180: 11
195: 9
210: 5
225: 1
240: 0
255: 1
270: 4
285: 8
300: 10
315: 9
330: 6
345: 3

CC#Cc1cc(C(C)=O)[nH]n1

C5-C6-C7-C8 angle (degrees): torsional energy (kJ/mol)
0: 0
15: 2
30: 6
45: 14
60: 24
75: 35
90: 42
105: 39
120: 33
135: 25
150: 20
165: 16
180: 14
195: 16
210: 20
225: 25
240: 33
255: 39
270: 42
285: 35
300: 24
315: 14
330: 6
345: 2